Conformers of C[Si](C)(C)c1cc(CO)c2nc(Cl)ccc2c1, computed (isolated molecules, atoms numbered as in the SMILES, hydrogens last, machine-learned potential, ±0.4 kJ/mol):

conformer	shape	energy above the lowest (kJ/mol)
1	C1-Si2-C5-C6 -180°; C6-C7-C8-O9 123°; C7-C8-O9-H30 64°; hydrogen bond O9-H···N11 2.15 Å	0.00
2	C1-Si2-C5-C6 180°; C6-C7-C8-O9 0°; C7-C8-O9-H30 180°	7.82
3	C1-Si2-C5-C6 -177°; C6-C7-C8-O9 8°; C7-C8-O9-H30 74°	8.84
4	C1-Si2-C5-C6 -3°; C6-C7-C8-O9 -8°; C7-C8-O9-H30 -75°	11.15